Calculated conformers (gas phase, atoms numbered as in the SMILES, hydrogens last, ±0.1 kcal/mol):

SCc1cccs1:

conformer	shape	relative energy (kcal/mol)
1	H8-S1-C2-C3 55°; S1-C2-C3-C4 -119°	0.00
2	H8-S1-C2-C3 -176°; S1-C2-C3-C4 -110°	0.76

CC/C(O)=C\CC(=O)O:

conformer	shape	relative energy (kcal/mol)
1	C1-C2-C3-O4 -69°; C2-C3-O4-H15 176°; C3-C5-C6-C7 -128°; C5-C6-C7-O8 -11°; C6-C7-O9-H19 178°	0.00
2	C1-C2-C3-O4 -70°; C2-C3-O4-H15 179°; C3-C5-C6-C7 129°; C5-C6-C7-O8 7°; C6-C7-O9-H19 -179°	0.05
3	C1-C2-C3-O4 -74°; C2-C3-O4-H15 177°; C3-C5-C6-C7 97°; C5-C6-C7-O8 -109°; C6-C7-O9-H19 -177°	0.17
4	C1-C2-C3-O4 70°; C2-C3-O4-H15 5°; C3-C5-C6-C7 84°; C5-C6-C7-O8 -94°; C6-C7-O9-H19 -176°	1.16
5	C1-C2-C3-O4 -73°; C2-C3-O4-H15 -10°; C3-C5-C6-C7 89°; C5-C6-C7-O8 -101°; C6-C7-O9-H19 -177°	1.66

N[C@]12CC[C@H](OCC[C@H](O)c3ccccc3)[C@H]1OCS2:

conformer	shape	relative energy (kcal/mol)
1	H21-N1-C2-C3 -176°; C4-C5-O6-C7 169°; C5-O6-C7-C8 178°; O6-C7-C8-C9 -59°; C7-C8-C9-O10 72°; hydrogen bond O10-H···O6 1.94 Å	0.00
2	H21-N1-C2-C3 63°; C4-C5-O6-C7 172°; C5-O6-C7-C8 173°; O6-C7-C8-C9 -48°; C7-C8-C9-O10 77°; hydrogen bond O10-H···O6 1.96 Å	0.88
3	H21-N1-C2-C3 -176°; C4-C5-O6-C7 170°; C5-O6-C7-C8 -170°; O6-C7-C8-C9 57°; C7-C8-C9-O10 175°	2.49
4	H21-N1-C2-C3 179°; C4-C5-O6-C7 72°; C5-O6-C7-C8 177°; O6-C7-C8-C9 60°; C7-C8-C9-O10 -72°; hydrogen bond O10-H···O6 1.95 Å	4.06

N[C@]12CC[C@H](OCC[C@@H](O)c3ccccc3)[C@@H]1OCS2:

conformer	shape	relative energy (kcal/mol)
1	H21-N1-C2-C3 59°; C4-C5-O6-C7 88°; C5-O6-C7-C8 175°; O6-C7-C8-C9 -54°; C7-C8-C9-O10 -177°; hydrogen bond N1-H···O6 2.19 Å	0.00
2	H21-N1-C2-C3 169°; C4-C5-O6-C7 172°; C5-O6-C7-C8 -176°; O6-C7-C8-C9 -56°; C7-C8-C9-O10 73°; hydrogen bond O10-H···O6 1.91 Å	0.20
3	H21-N1-C2-C3 53°; C4-C5-O6-C7 176°; C5-O6-C7-C8 -162°; O6-C7-C8-C9 58°; C7-C8-C9-O10 -73°; hydrogen bond N1-H···O6 2.13 Å; hydrogen bond O10-H···O6 1.94 Å	0.32
4	H21-N1-C2-C3 53°; C4-C5-O6-C7 167°; C5-O6-C7-C8 -174°; O6-C7-C8-C9 -68°; C7-C8-C9-O10 173°; hydrogen bond N1-H···O6 2.15 Å	1.03
5	H21-N1-C2-C3 177°; C4-C5-O6-C7 171°; C5-O6-C7-C8 -73°; O6-C7-C8-C9 -53°; C7-C8-C9-O10 177°; hydrogen bond N1-H···O6 2.19 Å	1.34

N[C@]12CC[C@@H](OCC[C@H](O)c3ccccc3)[C@H]1OCS2:

conformer	shape	relative energy (kcal/mol)
1	H21-N1-C2-C3 -56°; C4-C5-O6-C7 -162°; C5-O6-C7-C8 -166°; O6-C7-C8-C9 67°; C7-C8-C9-O10 46°; hydrogen bond O10-H···O18 1.98 Å	0.00
2	H21-N1-C2-C3 -171°; C4-C5-O6-C7 -167°; C5-O6-C7-C8 -107°; O6-C7-C8-C9 -59°; C7-C8-C9-O10 72°; hydrogen bond O10-H···O6 2.10 Å	2.51
3	H21-N1-C2-C3 -171°; C4-C5-O6-C7 -74°; C5-O6-C7-C8 -170°; O6-C7-C8-C9 55°; C7-C8-C9-O10 176°	2.87
4	H21-N1-C2-C3 -55°; C4-C5-O6-C7 -65°; C5-O6-C7-C8 100°; O6-C7-C8-C9 61°; C7-C8-C9-O10 -63°; hydrogen bond O10-H···O6 1.90 Å	3.59
5	H21-N1-C2-C3 -58°; C4-C5-O6-C7 -146°; C5-O6-C7-C8 -69°; O6-C7-C8-C9 -178°; C7-C8-C9-O10 -174°	4.66

N[C@]12CC[C@@H](OCC[C@H](O)c3ccccc3)[C@@H]1OCS2:

conformer	shape	relative energy (kcal/mol)
1	H21-N1-C2-C3 170°; C4-C5-O6-C7 -171°; C5-O6-C7-C8 -170°; O6-C7-C8-C9 64°; C7-C8-C9-O10 -68°; hydrogen bond O10-H···O6 1.90 Å	0.00
2	H21-N1-C2-C3 -72°; C4-C5-O6-C7 -149°; C5-O6-C7-C8 -79°; O6-C7-C8-C9 -47°; C7-C8-C9-O10 -48°	1.97
3	H21-N1-C2-C3 170°; C4-C5-O6-C7 -174°; C5-O6-C7-C8 -176°; O6-C7-C8-C9 62°; C7-C8-C9-O10 -72°; hydrogen bond O10-H···O6 1.94 Å	2.24
4	H21-N1-C2-C3 -75°; C4-C5-O6-C7 49°; C5-O6-C7-C8 167°; O6-C7-C8-C9 -62°; C7-C8-C9-O10 71°; hydrogen bond O10-H···O6 1.95 Å	2.24